Conformers, calculated (isolated molecules, atoms numbered as in the SMILES, hydrogens last, from a machine-learned potential, ±0.4 kJ/mol)

**NC/C=N\C(=O)CCl**

conformer	shape	relative energy (kJ/mol)
1	H9-N1-C2-C3 -159°; N1-C2-C3-N4 -11°; C3-N4-C5-O6 -78°; N4-C5-C7-Cl8 -178°	0.00
2	H9-N1-C2-C3 -167°; N1-C2-C3-N4 -129°; C3-N4-C5-O6 -81°; N4-C5-C7-Cl8 -64°	1.37
3	H9-N1-C2-C3 -62°; N1-C2-C3-N4 -121°; C3-N4-C5-O6 -80°; N4-C5-C7-Cl8 -57°	3.47
4	H9-N1-C2-C3 62°; N1-C2-C3-N4 91°; C3-N4-C5-O6 -69°; N4-C5-C7-Cl8 -65°	3.52

**NC/C=N\C(=O)C[SiH3]**

conformer	shape	relative energy (kJ/mol)
1	H9-N1-C2-C3 -170°; N1-C2-C3-N4 -96°; C3-N4-C5-O6 63°; N4-C5-C7-Si8 -80°	0.00
2	H9-N1-C2-C3 -61°; N1-C2-C3-N4 -90°; C3-N4-C5-O6 63°; N4-C5-C7-Si8 -79°	0.51
3	H9-N1-C2-C3 77°; N1-C2-C3-N4 -151°; C3-N4-C5-O6 -65°; N4-C5-C7-Si8 83°	3.50

**NCCC(=O)/N=C/CC(=O)O**

conformer	shape	relative energy (kJ/mol)
1	H12-N1-C2-C3 75°; N1-C2-C3-C4 -64°; C2-C3-C4-O5 -6°; C3-C4-N6-C7 -123°; N6-C7-C8-C9 -128°	0.00
2	H12-N1-C2-C3 -75°; N1-C2-C3-C4 64°; C2-C3-C4-O5 7°; C3-C4-N6-C7 129°; N6-C7-C8-C9 122°	2.85
3	H12-N1-C2-C3 171°; N1-C2-C3-C4 68°; C2-C3-C4-O5 -3°; C3-C4-N6-C7 -132°; N6-C7-C8-C9 -123°	4.28
4	H12-N1-C2-C3 -171°; N1-C2-C3-C4 -71°; C2-C3-C4-O5 -117°; C3-C4-N6-C7 -127°; N6-C7-C8-C9 -104°; hydrogen bond O11-H···N1 1.89 Å	5.32
5	H12-N1-C2-C3 69°; N1-C2-C3-C4 176°; C2-C3-C4-O5 2°; C3-C4-N6-C7 147°; N6-C7-C8-C9 8°; hydrogen bond O11-H···N6 1.77 Å	8.81

**NCCC(=O)/N=C\CC(=O)O**

conformer	shape	relative energy (kJ/mol)
1	H12-N1-C2-C3 -176°; N1-C2-C3-C4 54°; C2-C3-C4-O5 -129°; C3-C4-N6-C7 -128°; N6-C7-C8-C9 -101°; hydrogen bond O11-H···O5 1.76 Å	0.00
2	H12-N1-C2-C3 167°; N1-C2-C3-C4 68°; C2-C3-C4-O5 -1°; C3-C4-N6-C7 -125°; N6-C7-C8-C9 -101°; hydrogen bond O11-H···O5 1.77 Å	6.09
3	H12-N1-C2-C3 -70°; N1-C2-C3-C4 -176°; C2-C3-C4-O5 -4°; C3-C4-N6-C7 -126°; N6-C7-C8-C9 -101°; hydrogen bond O11-H···O5 1.76 Å	11.16
4	H12-N1-C2-C3 171°; N1-C2-C3-C4 67°; C2-C3-C4-O5 0°; C3-C4-N6-C7 -116°; N6-C7-C8-C9 151°	12.24